**Computed electron affinities of radicals (isolated molecules, 298.15 K, from a machine-learned potential, ±0.5 kcal/mol)**

| radical | anion | electron affinity (kcal/mol) |
| --- | --- | --- |
| COC1=CC=C(Cl)[N]1 | COc1ccc(Cl)[n-]1 | 46.1 |
| COC1=CC=C(N(C)C)[N]1 | COc1ccc(N(C)C)[n-]1 | 28.2 |
| COC1=CC=C(P(C)C)[N]1 | COc1ccc(P(C)C)[n-]1 | 44.1 |